# Calculated electron affinities of radicals (gas phase, 298.15 K, ±1.9 kJ/mol)

{"radical": "C=CCO[CH]S(C)=O", "anion": "C=CCO[CH-]S(C)=O", "electron_affinity_kj_per_mol": 153.6}
{"radical": "[CH2]S(=O)COCC=C", "anion": "C=CCOCS([CH2-])=O", "electron_affinity_kj_per_mol": 189.2}
{"radical": "CC#CC[CH]C(=O)O", "anion": "CC#CC[CH-]C(=O)O", "electron_affinity_kj_per_mol": 174.5}
{"radical": "CC#CCCC([O])=O", "anion": "CC#CCCC(=O)[O-]", "electron_affinity_kj_per_mol": 337.3}
{"radical": "[C]#CC1CC(c2ccccc2)CCC1=O", "anion": "[C-]#CC1CC(c2ccccc2)CCC1=O", "electron_affinity_kj_per_mol": 328.1}
{"radical": "C#C[C]1CC(c2ccccc2)CCC1=O", "anion": "C#C[C-]1CC(c2ccccc2)CCC1=O", "electron_affinity_kj_per_mol": 199.3}
{"radical": "C#CC1CC(c2ccccc2)C[CH]C1=O", "anion": "C#CC1CC(c2ccccc2)C[CH-]C1=O", "electron_affinity_kj_per_mol": 184.3}